**Computed conformers (gas phase, atoms numbered as in the SMILES, hydrogens last, ±0.1 kcal/mol)**

C=Cc1cc(-c2ccccc2)on1:

conformer: shape | ΔE (kcal/mol)
- 1: C1-C2-C3-C4 0°; C4-C5-C6-C7 -180° | 0.00
- 2: C1-C2-C3-C4 -180°; C4-C5-C6-C7 0° | 1.55

NC[C@H]1CCCCC[C@H]1NCc1nnns1:

- 1: H17-N1-C2-C3 -60°; N1-C2-C3-C4 -173°; C8-C9-N10-C11 -57°; C9-N10-C11-C12 -179°; N10-C11-C12-N13 156°; hydrogen bond N10-H···N1 2.25 Å | 0.00
- 2: H17-N1-C2-C3 -58°; N1-C2-C3-C4 -173°; C8-C9-N10-C11 -56°; C9-N10-C11-C12 -52°; N10-C11-C12-N13 122°; hydrogen bond N10-H···N1 2.25 Å | 0.17
- 3: H17-N1-C2-C3 -61°; N1-C2-C3-C4 178°; C8-C9-N10-C11 -116°; C9-N10-C11-C12 66°; N10-C11-C12-N13 -86° | 2.67
- 4: H17-N1-C2-C3 167°; N1-C2-C3-C4 167°; C8-C9-N10-C11 -83°; C9-N10-C11-C12 -82°; N10-C11-C12-N13 -81° | 3.27

NC[C@H]1CCCCC[C@@H]1NCc1nnns1:

- 1: H17-N1-C2-C3 -180°; N1-C2-C3-C4 -78°; C8-C9-N10-C11 74°; C9-N10-C11-C12 -170°; N10-C11-C12-N13 -161° | 0.00
- 2: H17-N1-C2-C3 44°; N1-C2-C3-C4 155°; C8-C9-N10-C11 67°; C9-N10-C11-C12 76°; N10-C11-C12-N13 -147°; hydrogen bond N1-H···N10 2.27 Å | 0.70
- 3: H17-N1-C2-C3 69°; N1-C2-C3-C4 68°; C8-C9-N10-C11 84°; C9-N10-C11-C12 66°; N10-C11-C12-N13 -94° | 0.73
- 4: H17-N1-C2-C3 -178°; N1-C2-C3-C4 -54°; C8-C9-N10-C11 138°; C9-N10-C11-C12 -59°; N10-C11-C12-N13 -44° | 0.89
- 5: H17-N1-C2-C3 -168°; N1-C2-C3-C4 -67°; C8-C9-N10-C11 157°; C9-N10-C11-C12 -64°; N10-C11-C12-N13 -44° | 1.57

C=C[C@H](CCl)S/C=C/F:

- 1: C1-C2-C3-C4 -132°; C2-C3-C4-Cl5 65°; C2-C3-S6-C7 -64°; C3-S6-C7-C8 -120° | 0.00
- 2: C1-C2-C3-C4 -128°; C2-C3-C4-Cl5 68°; C2-C3-S6-C7 -173°; C3-S6-C7-C8 -122° | 0.25
- 3: C1-C2-C3-C4 6°; C2-C3-C4-Cl5 71°; C2-C3-S6-C7 -160°; C3-S6-C7-C8 -119° | 0.33
- 4: C1-C2-C3-C4 -126°; C2-C3-C4-Cl5 -62°; C2-C3-S6-C7 -68°; C3-S6-C7-C8 -122° | 0.56
- 5: C1-C2-C3-C4 -129°; C2-C3-C4-Cl5 61°; C2-C3-S6-C7 52°; C3-S6-C7-C8 116° | 0.67

C=C[C@H](CCl)S/C=C\F:

- 1: C1-C2-C3-C4 10°; C2-C3-C4-Cl5 67°; C2-C3-S6-C7 61°; C3-S6-C7-C8 150° | 0.00
- 2: C1-C2-C3-C4 -128°; C2-C3-C4-Cl5 66°; C2-C3-S6-C7 -62°; C3-S6-C7-C8 -156° | 0.17
- 3: C1-C2-C3-C4 -126°; C2-C3-C4-Cl5 68°; C2-C3-S6-C7 -171°; C3-S6-C7-C8 -152° | 0.59
- 4: C1-C2-C3-C4 -129°; C2-C3-C4-Cl5 68°; C2-C3-S6-C7 179°; C3-S6-C7-C8 31° | 0.75
- 5: C1-C2-C3-C4 -123°; C2-C3-C4-Cl5 -61°; C2-C3-S6-C7 -67°; C3-S6-C7-C8 -154° | 0.78

CC[Si@](C)(C[C@H](C#N)CCC1CC1)c1ccccc1C(=O)OC:

- 1: C1-C2-Si3-C4 -47°; C2-Si3-C5-C6 106°; Si3-C5-C6-C7 -65°; C5-C6-C9-C10 -179°; C6-C9-C10-C11 59° | 0.00
- 2: C1-C2-Si3-C4 -83°; C2-Si3-C5-C6 160°; Si3-C5-C6-C7 -172°; C5-C6-C9-C10 53°; C6-C9-C10-C11 62° | 1.17
- 3: C1-C2-Si3-C4 169°; C2-Si3-C5-C6 73°; Si3-C5-C6-C7 -66°; C5-C6-C9-C10 -178°; C6-C9-C10-C11 179° | 2.49
- 4: C1-C2-Si3-C4 47°; C2-Si3-C5-C6 151°; Si3-C5-C6-C7 -173°; C5-C6-C9-C10 66°; C6-C9-C10-C11 178° | 3.29
- 5: C1-C2-Si3-C4 162°; C2-Si3-C5-C6 -151°; Si3-C5-C6-C7 -180°; C5-C6-C9-C10 53°; C6-C9-C10-C11 180° | 3.80